**Bond lengths and angles (computed, gas phase, atoms numbered as in the SMILES, hydrogens last)**

C=COC(=O)O/N=C(/C)c1nnsn1:

bond	length (Å)
C1=C2	1.324
C2-O3	1.384
O3-C4	1.343
C4=O5	1.189
C4-O6	1.354
O6-N7	1.408
N7=C8	1.279
C8-C9	1.493
C8-C10	1.480
C10:N11	1.371
N11:N12	1.294
N12:S13	1.654
S13:N14	1.612
N14:C10	1.320

angle	value (degrees)
C1-C2-O3	119.3
C2-O3-C4	115.8
O3-C4-O5	127.6
O3-C4-O6	104.5
O5-C4-O6	127.9
C4-O6-N7	110.9
O6-N7-C8	110.7
N7-C8-C9	117.0
N7-C8-C10	125.4
C9-C8-C10	117.6
C8-C10-N11	118.6
C8-C10-N14	124.1
N11-C10-N14	117.2
C10-N11-N12	111.3

C=COC(=O)O/N=C(\C)c1nnsn1:

bond	length (Å)
C1=C2	1.324
C2-O3	1.385
O3-C4	1.343
C4=O5	1.187
C4-O6	1.358
O6-N7	1.406
N7=C8	1.282
C8-C9	1.496
C8-C10	1.475
C10:N11	1.370
N11:N12	1.295
N12:S13	1.653
S13:N14	1.606
N14:C10	1.323

angle	value (degrees)
C1-C2-O3	119.3
C2-O3-C4	115.8
O3-C4-O5	127.7
O3-C4-O6	104.4
O5-C4-O6	127.9
C4-O6-N7	111.0
O6-N7-C8	108.7
N7-C8-C9	125.5
N7-C8-C10	114.3
C9-C8-C10	120.2
C8-C10-N11	119.4
C8-C10-N14	123.8
N11-C10-N14	116.8
C10-N11-N12	111.5